Calculated reaction enthalpies from bond strengths (gas phase, 298.15 K, bond dissociation enthalpies in kcal/mol, ±0.6 kcal/mol)

C#CCNC(=O)c1cccc(CN)c1 + hydrogen peroxide, OO -> NCc1cccc(O)c1 + C#CCNC(=O)O; broken C-C in C#CCNC(=O)c1cccc(CN)c1 102.0, O-O in hydrogen peroxide, OO 50.1; formed C-O in NCc1cccc(O)c1 111.8, C-O in C#CCNC(=O)O 109.1; ΔH 152.1 - 220.9 = -68.8 kcal/mol

COC(=O)CC(=O)C=CCC#N + hydrogen bromide, Br -> bromomethane, CBr + N#CCC=CC(=O)CC(=O)O; broken C-O in COC(=O)CC(=O)C=CCC#N 89.2, Br-H in hydrogen bromide, Br 87.2; formed C-Br in bromomethane, CBr 70.2, O-H in N#CCC=CC(=O)CC(=O)O 110.9; ΔH 176.4 - 181.1 = -4.7 kcal/mol

O=C(O)Cc1cccc(Br)c1 + hydrogen chloride, Cl -> ClCc1cccc(Br)c1 + formic acid, O=CO; broken C-C in O=C(O)Cc1cccc(Br)c1 79.4, Cl-H in hydrogen chloride, Cl 103.0; formed C-Cl in ClCc1cccc(Br)c1 71.2, C-H in formic acid, O=CO 98.4; ΔH 182.4 - 169.6 = 12.8 kcal/mol

CC=C=CF + chloromethane, CCl -> methane, C + FC=C=CCCl; broken H-C in CC=C=CF 88.5, C-Cl in chloromethane, CCl 83.6; formed H-C in methane, C 104.7, C-Cl in FC=C=CCCl 69.6; ΔH 172.1 - 174.3 = -2.2 kcal/mol